Computed bonds broken and formed (isolated molecules, 298.15 K, bond dissociation enthalpies in kJ/mol, ±2 kJ/mol)

C#CC=NCNC(C)=O + chlorine (ClCl) → hydrogen chloride (Cl) + C#CC=NCNC(=O)CCl
Broken: H-C in C#CC=NCNC(C)=O 414.1, Cl-Cl in chlorine (ClCl) 242.0
Formed: H-Cl in hydrogen chloride (Cl) 431.1, C-Cl in C#CC=NCNC(=O)CCl 336.0
ΔH = 656.1 - 767.1 = -111.0 kJ/mol